**Reaction thermochemistry (calculated, gas phase, 298.15 K, ±2 kJ/mol)**

{"reaction": "NC=CC=CBr + hydrogen bromide (Br) ⇌ NC=CCC(Br)Br", "type": "addition of hydrogen bromide to the C=C bond", "heat_of_reaction_kj_per_mol": -42.0}
{"reaction": "NC=CC=CBr + hydrogen ([H][H]) ⇌ NC=CCCBr", "type": "hydrogenation of the C=C bond", "heat_of_reaction_kj_per_mol": -106.0}
{"reaction": "NC=CC=CBr + water (O) ⇌ NC=CC(O)CBr", "type": "addition of water to the C=C bond", "heat_of_reaction_kj_per_mol": -31.6}
{"reaction": "NC=CC=CBr + hydrogen chloride (Cl) ⇌ NC=CC=CCl + hydrogen bromide (Br)", "type": "exchange of bromine for chlorine", "heat_of_reaction_kj_per_mol": 5.5}
{"reaction": "NC=CC=CBr + 1,3-butadiene (C=CC=C) ⇌ NC=CC1CC=CCC1Br", "type": "Diels-Alder reaction with 1,3-butadiene", "heat_of_reaction_kj_per_mol": -155.6}
{"reaction": "NC=CC=CBr + hydrogen chloride (Cl) ⇌ NC(Cl)CC=CBr", "type": "addition of hydrogen chloride to the C=C bond", "heat_of_reaction_kj_per_mol": -43.0}
{"reaction": "NC=CC=CBr + methane (C) ⇌ C=CN + CC=CBr", "type": "exchange of groups with methane", "heat_of_reaction_kj_per_mol": 37.9}
{"reaction": "NC=CC=CBr + hydrogen bromide (Br) ⇌ NC(Br)CC=CBr", "type": "addition of hydrogen bromide to the C=C bond", "heat_of_reaction_kj_per_mol": -53.1}
{"reaction": "C=CCCC(N)=O + hydrogen chloride (Cl) ⇌ CC(Cl)CCC(N)=O", "type": "addition of hydrogen chloride to the C=C bond", "heat_of_reaction_kj_per_mol": -81.0}
{"reaction": "C=CCCC(N)=O + bromine (BrBr) ⇌ NC(=O)CCC(Br)CBr", "type": "addition of bromine to the C=C bond", "heat_of_reaction_kj_per_mol": -126.3}
{"reaction": "C=CCCC(N)=O + chlorine (ClCl) ⇌ C=CC(Cl)CC(N)=O + hydrogen chloride (Cl)", "type": "chlorination of a saturated carbon", "heat_of_reaction_kj_per_mol": -125.2}
{"reaction": "C=CCCC(N)=O + hydrogen bromide (Br) ⇌ CC(Br)CCC(N)=O", "type": "addition of hydrogen bromide to the C=C bond", "heat_of_reaction_kj_per_mol": -88.8}
{"reaction": "C=CCCC(N)=O + hydrogen chloride (Cl) ⇌ NC(=O)CCCCCl", "type": "addition of hydrogen chloride to the C=C bond", "heat_of_reaction_kj_per_mol": -64.2}
{"reaction": "C=CCCC(N)=O + chlorine (ClCl) ⇌ C=CCC(Cl)C(N)=O + hydrogen chloride (Cl)", "type": "chlorination of a saturated carbon", "heat_of_reaction_kj_per_mol": -122.8}
{"reaction": "C=CCCC(N)=O + methane (C) ⇌ 1-butene (C=CCC) + acetamide (CC(N)=O)", "type": "exchange of groups with methane", "heat_of_reaction_kj_per_mol": 12.9}
{"reaction": "C=CCCC(N)=O + hydrogen ([H][H]) ⇌ CCCCC(N)=O", "type": "hydrogenation of the C=C bond", "heat_of_reaction_kj_per_mol": -126.1}
{"reaction": "CC(N)CCC(F)(F)F + methane (C) ⇌ CCCC(C)N + fluoroform (FC(F)F)", "type": "exchange of groups with methane", "heat_of_reaction_kj_per_mol": 46.1}
{"reaction": "CC(N)CCC(F)(F)F + methane (C) ⇌ ethane (CC) + NCCCC(F)(F)F", "type": "exchange of groups with methane", "heat_of_reaction_kj_per_mol": 24.5}
{"reaction": "CC(N)CCC(F)(F)F + chlorine (ClCl) ⇌ NC(CCl)CCC(F)(F)F + hydrogen chloride (Cl)", "type": "chlorination of a saturated carbon", "heat_of_reaction_kj_per_mol": -116.7}
{"reaction": "CC(N)CCC(F)(F)F + chlorine (ClCl) ⇌ CC(N)(Cl)CCC(F)(F)F + hydrogen chloride (Cl)", "type": "chlorination of a saturated carbon", "heat_of_reaction_kj_per_mol": -151.5}
{"reaction": "C#CC(N)C(=O)NCO + water (O) ⇌ C#CC(N)C(=O)O + NCO", "type": "hydrolysis of the C(=O)-N bond", "heat_of_reaction_kj_per_mol": 36.0}
{"reaction": "C#CC(N)C(=O)NCO + methane (C) ⇌ C#CC(C)N + O=CNCO", "type": "exchange of groups with methane", "heat_of_reaction_kj_per_mol": 30.9}
{"reaction": "C#CC(N)C(=O)NCO + chlorine (ClCl) ⇌ C#CC(N)C(=O)NC(O)Cl + hydrogen chloride (Cl)", "type": "chlorination of a saturated carbon", "heat_of_reaction_kj_per_mol": -132.3}
{"reaction": "C#CC(N)C(=O)NCO + hydrogen ([H][H]) ⇌ C=CC(N)C(=O)NCO", "type": "hydrogenation of the C#C bond to C=C", "heat_of_reaction_kj_per_mol": -182.8}
{"reaction": "C#CC(N)C(=O)NCO ⇌ C#CC(N)C(=O)NC=O + hydrogen ([H][H])", "type": "loss of hydrogen from the alcohol", "heat_of_reaction_kj_per_mol": 46.0}
{"reaction": "C#CC(N)C(=O)NCO + methane (C) ⇌ propyne (C#CC) + NCC(=O)NCO", "type": "exchange of groups with methane", "heat_of_reaction_kj_per_mol": 0.8}
{"reaction": "C#CC(N)C(=O)NCO + chlorine (ClCl) ⇌ C#CC(N)(Cl)C(=O)NCO + hydrogen chloride (Cl)", "type": "chlorination of a saturated carbon", "heat_of_reaction_kj_per_mol": -126.4}
{"reaction": "CCn1nnc(C=O)n1 + methanol (CO) ⇌ CCn1nnc(C(O)OC)n1", "type": "addition of methanol to the carbonyl group", "heat_of_reaction_kj_per_mol": -52.8}
{"reaction": "CCn1nnc(C=O)n1 + chlorine (ClCl) ⇌ O=Cc1nnn(CCCl)n1 + hydrogen chloride (Cl)", "type": "chlorination of a saturated carbon", "heat_of_reaction_kj_per_mol": -108.2}
{"reaction": "CCn1nnc(C=O)n1 + methane (C) ⇌ ethane (CC) + Cn1nnc(C=O)n1", "type": "exchange of groups with methane", "heat_of_reaction_kj_per_mol": 21.2}
{"reaction": "CCn1nnc(C=O)n1 + hydroxylamine (NO) ⇌ CCn1nnc(C=NO)n1 + water (O)", "type": "oxime formation", "heat_of_reaction_kj_per_mol": -61.9}
{"reaction": "CCn1nnc(C=O)n1 + methylamine (CN) ⇌ CCn1nnc(C=NC)n1 + water (O)", "type": "imine formation with methylamine", "heat_of_reaction_kj_per_mol": -30.0}
{"reaction": "CCn1nnc(C=O)n1 + methane (C) ⇌ formaldehyde (C=O) + CCn1nnc(C)n1", "type": "exchange of groups with methane", "heat_of_reaction_kj_per_mol": 21.3}
{"reaction": "CCn1nnc(C=O)n1 + hydrogen ([H][H]) ⇌ CCn1nnc(CO)n1", "type": "hydrogenation of the C=O bond", "heat_of_reaction_kj_per_mol": -83.2}
{"reaction": "CCn1nnc(C=O)n1 + hydrogen peroxide (OO) ⇌ CCn1nnc(C(=O)O)n1 + water (O)", "type": "oxidation of the C(=O)-H group with hydrogen peroxide", "heat_of_reaction_kj_per_mol": -358.9}
{"reaction": "C#CCC=C=C + hydrogen bromide (Br) ⇌ C#CCC=CCBr", "type": "addition of hydrogen bromide to the C=C bond", "heat_of_reaction_kj_per_mol": -117.8}
{"reaction": "C#CCC=C=C + hydrogen chloride (Cl) ⇌ C#CCC=CCCl", "type": "addition of hydrogen chloride to the C=C bond", "heat_of_reaction_kj_per_mol": -106.7}
{"reaction": "C#CCC=C=C + 1,3-butadiene (C=CC=C) ⇌ C#CCC=C1CC=CCC1", "type": "Diels-Alder reaction with 1,3-butadiene", "heat_of_reaction_kj_per_mol": -212.8}
{"reaction": "C#CCC=C=C + bromine (BrBr) ⇌ C#CCC=C(Br)CBr", "type": "addition of bromine to the C=C bond", "heat_of_reaction_kj_per_mol": -160.0}
{"reaction": "C#CCC=C=C + methane (C) ⇌ ethylacetylene (C#CCC) + allene (C=C=C)", "type": "exchange of groups with methane", "heat_of_reaction_kj_per_mol": 10.8}
{"reaction": "C#CCC=C=C + hydrogen ([H][H]) ⇌ C#CCC=CC", "type": "hydrogenation of the C=C bond", "heat_of_reaction_kj_per_mol": -176.5}
{"reaction": "C#CCC=C=C + chlorine (ClCl) ⇌ C#CC(Cl)C=C=C + hydrogen chloride (Cl)", "type": "chlorination of a saturated carbon", "heat_of_reaction_kj_per_mol": -109.0}
{"reaction": "C#CCC=C=C + methane (C) ⇌ propyne (C#CC) + C=C=CC", "type": "exchange of groups with methane", "heat_of_reaction_kj_per_mol": 2.5}
{"reaction": "CCC1(C(C)C)CC1 + chlorine (ClCl) ⇌ CC(C)C1(CCCl)CC1 + hydrogen chloride (Cl)", "type": "chlorination of a saturated carbon", "heat_of_reaction_kj_per_mol": -120.5}
{"reaction": "CCC1(C(C)C)CC1 + hydrogen ([H][H]) ⇌ CCC(CC)C(C)C", "type": "opening of the three-membered ring with hydrogen", "heat_of_reaction_kj_per_mol": -134.3}
{"reaction": "CCC1(C(C)C)CC1 + hydrogen ([H][H]) ⇌ CCC(C)(C)C(C)C", "type": "opening of the three-membered ring with hydrogen", "heat_of_reaction_kj_per_mol": -148.0}
{"reaction": "CCC1(C(C)C)CC1 + chlorine (ClCl) ⇌ CC(C)C1(C(C)Cl)CC1 + hydrogen chloride (Cl)", "type": "chlorination of a saturated carbon", "heat_of_reaction_kj_per_mol": -129.5}
{"reaction": "CCC1(C(C)C)CC1 + methane (C) ⇌ ethane (CC) + CC(C)C1(C)CC1", "type": "exchange of groups with methane", "heat_of_reaction_kj_per_mol": 3.8}
{"reaction": "CCC1(C(C)C)CC1 + methane (C) ⇌ ethane (CC) + CCC1(CC)CC1", "type": "exchange of groups with methane", "heat_of_reaction_kj_per_mol": 10.0}
{"reaction": "CSCOS(=O)(=O)O + chlorine (ClCl) ⇌ CSC(Cl)OS(=O)(=O)O + hydrogen chloride (Cl)", "type": "chlorination of a saturated carbon", "heat_of_reaction_kj_per_mol": -98.3}
{"reaction": "CSCOS(=O)(=O)O + hydrogen peroxide (OO) ⇌ CS(=O)COS(=O)(=O)O + water (O)", "type": "oxidation of the sulfur atom with hydrogen peroxide", "heat_of_reaction_kj_per_mol": -230.3}
{"reaction": "CSCOS(=O)(=O)O + water (O) ⇌ CSCO + O=S(=O)(O)O", "type": "hydrolysis of the sulfonate or sulfate", "heat_of_reaction_kj_per_mol": 21.7}
{"reaction": "CSCOS(=O)(=O)O + chlorine (ClCl) ⇌ O=S(=O)(O)OCSCCl + hydrogen chloride (Cl)", "type": "chlorination of a saturated carbon", "heat_of_reaction_kj_per_mol": -98.9}
{"reaction": "CC(C)C1C2C(O)C12 + chlorine (ClCl) ⇌ CC(CCl)C1C2C(O)C12 + hydrogen chloride (Cl)", "type": "chlorination of a saturated carbon", "heat_of_reaction_kj_per_mol": -120.1}
{"reaction": "CC(C)C1C2C(O)C12 + hydrogen ([H][H]) ⇌ CC(C)C1CC(O)C1", "type": "opening of the three-membered ring with hydrogen", "heat_of_reaction_kj_per_mol": -205.9}
{"reaction": "CC(C)C1C2C(O)C12 + methane (C) ⇌ CC1C2C(O)C12 + propane (CCC)", "type": "exchange of groups with methane", "heat_of_reaction_kj_per_mol": 26.5}
{"reaction": "CC(C)C1C2C(O)C12 ⇌ CC(C)C1C2=CC21 + water (O)", "type": "loss of water", "heat_of_reaction_kj_per_mol": 168.9}
{"reaction": "CC(C)C1C2C(O)C12 ⇌ CC(C)C1C2C(=O)C21 + hydrogen ([H][H])", "type": "loss of hydrogen from the alcohol", "heat_of_reaction_kj_per_mol": 67.1}
{"reaction": "CC(C)C1C2C(O)C12 + chlorine (ClCl) ⇌ CC(C)(Cl)C1C2C(O)C21 + hydrogen chloride (Cl)", "type": "chlorination of a saturated carbon", "heat_of_reaction_kj_per_mol": -137.8}
{"reaction": "CC(C)C1C2C(O)C12 + hydrogen ([H][H]) ⇌ CC(C)C1CC1CO", "type": "opening of the four-membered ring with hydrogen", "heat_of_reaction_kj_per_mol": -187.3}
{"reaction": "CC(C)C1C2C(O)C12 + hydrogen ([H][H]) ⇌ CC(C)CC1CC1O", "type": "opening of the four-membered ring with hydrogen", "heat_of_reaction_kj_per_mol": -178.6}
{"reaction": "Nc1ccc(O)nc1 + chlorine (ClCl) ⇌ Nc1cnc(O)cc1Cl + hydrogen chloride (Cl)", "type": "chlorination of the aromatic ring", "heat_of_reaction_kj_per_mol": -125.7}
{"reaction": "Nc1ccc(O)nc1 + chlorine (ClCl) ⇌ Nc1ccc(O)nc1Cl + hydrogen chloride (Cl)", "type": "chlorination of the aromatic ring", "heat_of_reaction_kj_per_mol": -133.6}
{"reaction": "Nc1ccc(O)nc1 + nitric acid (O[N+](=O)[O-]) ⇌ Nc1cnc(O)cc1[N+](=O)[O-] + water (O)", "type": "nitration of the aromatic ring with nitric acid", "heat_of_reaction_kj_per_mol": -121.5}
{"reaction": "Nc1ccc(O)nc1 + nitric acid (O[N+](=O)[O-]) ⇌ Nc1ccc(O)nc1[N+](=O)[O-] + water (O)", "type": "nitration of the aromatic ring with nitric acid", "heat_of_reaction_kj_per_mol": -129.8}
{"reaction": "N=CB(O)O + hydrogen ([H][H]) ⇌ NCB(O)O", "type": "hydrogenation of the C=N bond", "heat_of_reaction_kj_per_mol": -101.9}
{"reaction": "FCC=NCC(F)(F)F + methane (C) ⇌ C=NCC(F)(F)F + CCF", "type": "exchange of groups with methane", "heat_of_reaction_kj_per_mol": 19.1}
{"reaction": "FCC=NCC(F)(F)F + chlorine (ClCl) ⇌ FCC=NC(Cl)C(F)(F)F + hydrogen chloride (Cl)", "type": "chlorination of a saturated carbon", "heat_of_reaction_kj_per_mol": -111.9}
{"reaction": "FCC=NCC(F)(F)F + chlorine (ClCl) ⇌ FC(Cl)C=NCC(F)(F)F + hydrogen chloride (Cl)", "type": "chlorination of a saturated carbon", "heat_of_reaction_kj_per_mol": -123.7}
{"reaction": "FCC=NCC(F)(F)F + methane (C) ⇌ CCN=CCF + fluoroform (FC(F)F)", "type": "exchange of groups with methane", "heat_of_reaction_kj_per_mol": 26.4}
{"reaction": "FCC=NCC(F)(F)F + hydrogen ([H][H]) ⇌ FCCNCC(F)(F)F", "type": "hydrogenation of the C=N bond", "heat_of_reaction_kj_per_mol": -101.9}